Reaction thermochemistry (calculated, gas phase, 298.15 K, from a machine-learned potential, ±0.03 eV)

reaction: reaction enthalpy (eV) | Gibbs energy of reaction (eV)
- Cc1ccc(C(=C=O)CCl)cc1 + chlorine, ClCl ⇌ Cc1ccc(C(=C=O)CCl)c(Cl)c1 + hydrogen chloride, Cl: -1.207 | -1.186
- Cc1ccc(C(=C=O)CCl)cc1 + nitric acid, O[N+](=O)[O-] ⇌ Cc1ccc(C(=C=O)CCl)cc1[N+](=O)[O-] + water, O: -1.230 | -1.126
- NCOC(=O)C(O)O + chlorine, ClCl ⇌ NC(Cl)OC(=O)C(O)O + hydrogen chloride, Cl: -1.251 | -1.220
- NCOC(=O)C(O)O + water, O ⇌ NCO + O=C(O)C(O)O: 0.239 | 0.185